**Molecules in contact (calculated, isolated molecules, best geometry found, against the relaxed molecules far apart, machine-learned potential, ±0.1 kcal/mol)**

pair: energy gained on contact (kcal/mol)
C with ClCl: 1.1
CNC(C)=O with C1CCCC1: 3.7
CO[SiH2]C1CC1 with N#Cc1ccccc1: 4.4
C=C/C=C/CBr with CS: 4.5
CC(=N)OCBr with c1ccoc1: 4.5
C#CCCC with Cc1ccccc1: 4.5
OC1CCC1 with COC: 6.0
O=C(S)CO with O: 7.1